Computed enthalpies of isomers (gas phase, 298.15 K):

C12H13NO (±0.6 kcal/mol):

isomer: enthalpy above the lowest of these (kcal/mol)
- C(=C\C1CC1)/C=N/Oc1ccccc1: 59.7
- C=CO[C@H](C=C)/C=C/c1ccncc1: 40.7
- C=C(/C=C/C(C)=O)c1ccc(N)cc1: 4.5
- O=C[C@H]1CCC=C[C@@H]1c1ccncc1: 4.5
- Cc1ccc(C2=C[C@H](C(N)=O)C2)cc1: 0.0

C11H16ClF3N4O3S (±0.3 kcal/mol):

- ON[C@H]1CN[C@H](NCc2cscn2)O[C@H](C(F)(F)F)C[C@]1(O)Cl: 3.0
- ON[C@H]1CN[C@H](NCc2cscn2)O[C@@H](C(F)(F)F)C[C@]1(O)Cl: 0.7
- ON[C@H]1CN[C@H](NCc2cscn2)O[C@H](C(F)(F)F)C[C@@]1(O)Cl: 0.3
- ON[C@H]1CN[C@@H](NCc2cscn2)O[C@H](C(F)(F)F)C[C@]1(O)Cl: 0.0

C12H12F2O2 (±0.3 kcal/mol):

- Cc1ccc(CC(=O)/C=C(/O)C(F)F)cc1: 8.3
- Cc1ccc(CC(=O)/C=C(\O)C(F)F)cc1: 0.0

C10H16N2O3S (±0.3 kcal/mol):

- N#C[C@]1(S)[C@@H](CCCO)CCC[C@H]1[N+](=O)[O-]: 2.4
- N#C[C@]1(S)[C@@H](CCCO)CCC[C@@H]1[N+](=O)[O-]: 1.6
- N#C[C@]1(S)[C@H](CCCO)CCC[C@H]1[N+](=O)[O-]: 0.6
- N#C[C@]1(S)[C@H](CCCO)CCC[C@@H]1[N+](=O)[O-]: 0.0

C13H22N2O2S (±0.3 kcal/mol):

- C1C[C@H]2CC[C@]2(CS[C@@H]2CN[C@@H]3OCO[C@H]3C2)N1: 10.2
- C1C[C@H]2CC[C@]2(CS[C@H]2CN[C@H]3OCO[C@@H]3C2)N1: 7.8
- C1C[C@H]2CC[C@]2(CS[C@H]2CN[C@H]3OCO[C@H]3C2)N1: 0.0

C13H14O (±0.2 kcal/mol):

- C=C/C=C(/Cc1ccccc1)C(C)=O: 2.5
- C=C/C=C(\Cc1ccccc1)C(C)=O: 0.0

C17H15NO2 (±0.3 kcal/mol):

- C[C@H](c1ccccc1)c1cc(/C=N\O)c2cocc2c1: 4.8
- C[C@H](c1ccccc1)c1cc(/C=N/O)c2cocc2c1: 0.0

C2H2BrFO (±0.15 kcal/mol):

- F[C@H]1O[C@H]1Br: 1.4
- F[C@H]1O[C@@H]1Br: 0.0